## Electron affinities of radicals, calculated (isolated molecules, 298.15 K, ±2 kJ/mol)

{"radical": "CN(C)C(=O)[CH]OC(F)(F)F", "anion": "CN(C)C(=O)[CH-]OC(F)(F)F", "electron_affinity_kj_per_mol": 190}
{"radical": "CN(C)C(=O)[CH]S", "anion": "CN(C)C(=O)[CH-]S", "electron_affinity_kj_per_mol": 142}
{"radical": "CN(C)C(=O)C[S]", "anion": "CN(C)C(=O)C[S-]", "electron_affinity_kj_per_mol": 234}
{"radical": "CN(C)C(=O)[CH]S(C)(=O)=O", "anion": "CN(C)C(=O)[CH-]S(C)(=O)=O", "electron_affinity_kj_per_mol": 280}
{"radical": "[CH2]S(=O)(=O)CC(=O)N(C)C", "anion": "[CH2-]S(=O)(=O)CC(=O)N(C)C", "electron_affinity_kj_per_mol": 230}